**Proton affinities, computed (gas phase, 298.15 K, ±0.02 eV)**

CC(=O)c1ccncc1NC1(N)CCSC1:

ion formed: atom | proton affinity (eV)
CC(=O)c1cc[nH+]cc1NC1(N)CCSC1: N | 10.048
CC(=O)c1ccncc1NC1([NH3+])CCSC1: N | 9.801
CC(=O)c1ccncc1[NH2+]C1(N)CCSC1: N | 9.735
CC(=O)c1ccncc1NC1(N)CC[SH+]C1: S | 8.920

CC(=O)c1ccnnc1:

CC(=O)c1ccn[nH+]c1: N | 9.409
CC(=O)c1cc[nH+]nc1: N | 9.361
CC(=[OH+])c1ccnnc1: O | 8.165

CC(=O)c1ccnnn1:

CC(=O)c1ccn[nH+]n1: N | 8.977
CC(=O)c1ccnn[nH+]1: N | 8.892
CC(=O)c1cc[nH+]nn1: N | 8.838
CC(=[OH+])c1ccnnn1: O | 8.280